Calculated reaction enthalpies from bond strengths (gas phase, 298.15 K, bond dissociation enthalpies in kJ/mol, ±1.8 kJ/mol)

Fc1ncno1 + hydrogen bromide (Br) → Brc1ncno1 + hydrogen fluoride (F)
Broken: C-F in Fc1ncno1 547.2, Br-H in hydrogen bromide (Br) 364.7
Formed: C-Br in Brc1ncno1 350.9, F-H in hydrogen fluoride (F) 570.3
ΔH = 911.9 - 921.2 = -9.3 kJ/mol